Calculated conformers (gas phase, atoms numbered as in the SMILES, hydrogens last, from a machine-learned potential, ±0.4 kJ/mol)

NCC1(/C(=C\c2cc3ccsc3nc2N)[N+](=O)[O-])CNC1:

| conformer | shape | relative energy (kJ/mol) |
| --- | --- | --- |
| 1 | H22-N1-C2-C3 154°; N1-C2-C3-C4 51°; C2-C3-C4-C5 -120°; C4-C5-C6-C7 -122°; N13-C14-N15-H30 156°; hydrogen bond N15-H···N1 2.00 Å | 0.00 |
| 2 | H22-N1-C2-C3 94°; N1-C2-C3-C4 71°; C2-C3-C4-C5 -110°; C4-C5-C6-C7 50°; N13-C14-N15-H30 -13° | 0.67 |
| 3 | H22-N1-C2-C3 -80°; N1-C2-C3-C4 20°; C2-C3-C4-C5 -112°; C4-C5-C6-C7 -136°; N13-C14-N15-H30 -10°; hydrogen bond N15-H···N1 1.97 Å | 3.02 |
| 4 | H22-N1-C2-C3 -168°; N1-C2-C3-C4 -43°; C2-C3-C4-C5 -73°; C4-C5-C6-C7 -93°; N13-C14-N15-H30 146°; hydrogen bond N1-H···O17 2.28 Å; hydrogen bond N15-H···N1 2.23 Å | 8.48 |
| 5 | H22-N1-C2-C3 -156°; N1-C2-C3-C4 -52°; C2-C3-C4-C5 121°; C4-C5-C6-C7 124°; N13-C14-N15-H30 -157°; hydrogen bond N15-H···N1 2.01 Å | 9.72 |

C=CS[C@H](F)C=C:

| conformer | shape | relative energy (kJ/mol) |
| --- | --- | --- |
| 1 | C1-C2-S3-C4 162°; C2-S3-C4-F5 72°; S3-C4-C6-C7 123° | 0.00 |
| 2 | C1-C2-S3-C4 -152°; C2-S3-C4-F5 -71°; S3-C4-C6-C7 112° | 0.42 |
| 3 | C1-C2-S3-C4 145°; C2-S3-C4-F5 64°; S3-C4-C6-C7 -118° | 3.69 |
| 4 | C1-C2-S3-C4 158°; C2-S3-C4-F5 65°; S3-C4-C6-C7 -18° | 4.41 |
| 5 | C1-C2-S3-C4 143°; C2-S3-C4-F5 -174°; S3-C4-C6-C7 -113° | 9.41 |

c1cncc(CSc2cc3ccccc3nn2)c1:

| conformer | shape | relative energy (kJ/mol) |
| --- | --- | --- |
| 1 | C4-C5-C6-S7 -71°; C5-C6-S7-C8 -66°; C6-S7-C8-C9 156° | 0.00 |
| 2 | C4-C5-C6-S7 -70°; C5-C6-S7-C8 -65°; C6-S7-C8-C9 156° | 0.07 |
| 3 | C4-C5-C6-S7 113°; C5-C6-S7-C8 -68°; C6-S7-C8-C9 157° | 1.66 |
| 4 | C4-C5-C6-S7 -111°; C5-C6-S7-C8 66°; C6-S7-C8-C9 -153° | 1.72 |

O=C(CC(F)(F)F)O/N=C/CF:

| conformer | shape | relative energy (kJ/mol) |
| --- | --- | --- |
| 1 | O1-C2-C3-C4 -107°; C2-C3-C4-F5 172°; O1-C2-O8-N9 0°; C2-O8-N9-C10 175°; N9-C10-C11-F12 -128° | 0.00 |
| 2 | O1-C2-C3-C4 -5°; C2-C3-C4-F5 62°; O1-C2-O8-N9 -2°; C2-O8-N9-C10 175°; N9-C10-C11-F12 127° | 0.31 |
| 3 | O1-C2-C3-C4 -125°; C2-C3-C4-F5 -74°; O1-C2-O8-N9 1°; C2-O8-N9-C10 175°; N9-C10-C11-F12 128° | 0.80 |
| 4 | O1-C2-C3-C4 0°; C2-C3-C4-F5 -61°; O1-C2-O8-N9 180°; C2-O8-N9-C10 177°; N9-C10-C11-F12 124° | 1.05 |
| 5 | O1-C2-C3-C4 49°; C2-C3-C4-F5 174°; O1-C2-O8-N9 3°; C2-O8-N9-C10 -175°; N9-C10-C11-F12 -130° | 1.69 |

CC(=O)N[C@H]1S[C@H](/C=N/c2cccnn2)C[C@]2(N(C)C)C[C@H]12:

| conformer | shape | relative energy (kJ/mol) |
| --- | --- | --- |
| 1 | C1-C2-N4-C5 -172°; C2-N4-C5-S6 160°; S6-C7-C8-N9 -120°; C8-N9-C10-C11 148°; C16-C17-N18-C19 -62° | 0.00 |
| 2 | C1-C2-N4-C5 -172°; C2-N4-C5-S6 158°; S6-C7-C8-N9 122°; C8-N9-C10-C11 -149°; C16-C17-N18-C19 -61° | 0.07 |
| 3 | C1-C2-N4-C5 -174°; C2-N4-C5-S6 81°; S6-C7-C8-N9 -136°; C8-N9-C10-C11 -145°; C16-C17-N18-C19 60° | 5.60 |
| 4 | C1-C2-N4-C5 -178°; C2-N4-C5-S6 110°; S6-C7-C8-N9 -123°; C8-N9-C10-C11 151°; C16-C17-N18-C19 -68° | 7.50 |

CC(=O)N[C@H]1S[C@H](/C=N\c2cccnn2)C[C@]2(N(C)C)C[C@H]12:

| conformer | shape | relative energy (kJ/mol) |
| --- | --- | --- |
| 1 | C1-C2-N4-C5 -173°; C2-N4-C5-S6 87°; S6-C7-C8-N9 -46°; C8-N9-C10-C11 125°; C16-C17-N18-C19 59° | 0.00 |
| 2 | C1-C2-N4-C5 -178°; C2-N4-C5-S6 104°; S6-C7-C8-N9 159°; C8-N9-C10-C11 124°; C16-C17-N18-C19 -67° | 3.23 |
| 3 | C1-C2-N4-C5 -176°; C2-N4-C5-S6 104°; S6-C7-C8-N9 137°; C8-N9-C10-C11 -126°; C16-C17-N18-C19 153° | 3.83 |
| 4 | C1-C2-N4-C5 -177°; C2-N4-C5-S6 104°; S6-C7-C8-N9 137°; C8-N9-C10-C11 -126°; C16-C17-N18-C19 153° | 4.41 |
| 5 | C1-C2-N4-C5 -176°; C2-N4-C5-S6 113°; S6-C7-C8-N9 104°; C8-N9-C10-C11 134°; C16-C17-N18-C19 145° | 9.05 |